Enthalpies of isomers (calculated, isolated molecules, 298.15 K, ±0.2 kcal/mol):

C5H6F2:

isomer	ΔH relative to the lowest isomer listed (kcal/mol)
FC(F)[C@H]1C=CC1	0.0
CC1=C[C@H]1C(F)F	18.0
FCC1=C[C@H](F)C1	7.9
FC(F)C1=CCC1	1.3

C8H7NO:

isomer	ΔH relative to the lowest isomer listed (kcal/mol)
C#CC/N=C\c1ccco1	2.3
C#CC/N=C/c1ccco1	0.0

C15H23ClN2O2:

isomer	ΔH relative to the lowest isomer listed (kcal/mol)
COCC[C@H]1[C@H](C)CCc2nc(Cl)[nH]c2C[C@@H]1C(C)=O	3.4
COCC[C@H]1[C@H](C(C)=O)Cc2[nH]c(Cl)nc2CC[C@H]1C	0.0
COCC[C@H]1[C@@H](C)CCc2nc(Cl)[nH]c2C[C@H]1C(C)=O	1.1
COCC[C@@H]1[C@H](C(C)=O)Cc2[nH]c(Cl)nc2CC[C@H]1C	2.9

C5H5NO5:

isomer	ΔH relative to the lowest isomer listed (kcal/mol)
O=C(O)[C@H]1C(=O)N[C@H]1C(=O)O	1.9
O=C(O)[C@H]1C(=O)N[C@@H]1C(=O)O	0.0

C12H14N2O3:

isomer	ΔH relative to the lowest isomer listed (kcal/mol)
CC(C)/C=N\C(=O)Cc1ccc([N+](=O)[O-])cc1	0.2
CC(C)/C=N/C(=O)Cc1ccc([N+](=O)[O-])cc1	0.0

C8H14NP:

isomer	ΔH relative to the lowest isomer listed (kcal/mol)
CP(C)[C@H]1CC[C@H](C#N)C1	0.0
CP(C)[C@H]1CC[C@@H](C#N)C1	0.3